Conformers of CCOc1cc(C(=O)Oc2ccncn2)ncn1 (calculated, gas phase, atoms numbered as in the SMILES, hydrogens last, ±0.4 kJ/mol)

| conformer | shape | ΔE (kJ/mol) |
| --- | --- | --- |
| 1 | C1-C2-O3-C4 -178°; C2-O3-C4-C5 178°; C5-C6-C7-O8 4°; C6-C7-O9-C10 171°; C7-O9-C10-C11 118° | 0.0 |
| 2 | C1-C2-O3-C4 82°; C2-O3-C4-C5 -179°; C5-C6-C7-O8 21°; C6-C7-O9-C10 47°; C7-O9-C10-C11 -156° | 0.2 |
| 3 | C1-C2-O3-C4 82°; C2-O3-C4-C5 -180°; C5-C6-C7-O8 1°; C6-C7-O9-C10 173°; C7-O9-C10-C11 114° | 1.5 |
| 4 | C1-C2-O3-C4 -82°; C2-O3-C4-C5 179°; C5-C6-C7-O8 -2°; C6-C7-O9-C10 175°; C7-O9-C10-C11 111° | 1.6 |
| 5 | C1-C2-O3-C4 179°; C2-O3-C4-C5 -179°; C5-C6-C7-O8 174°; C6-C7-O9-C10 -178°; C7-O9-C10-C11 44° | 2.2 |